Electron affinities of radicals (computed, isolated molecules, 298.15 K, ±0.02 eV):

radical                         anion                            electron affinity (eV)
CC(C)(C)C1=Cc2cccc(Br)c2[N]1    CC(C)(C)c1cc2cccc(Br)c2[n-]1     2.777
O=C[CH]Nc1cccc([N+](=O)[O-])c1  O=C[CH-]Nc1cccc([N+](=O)[O-])c1  1.997
O=CC[N]c1cccc([N+](=O)[O-])c1   O=CC[N-]c1cccc([N+](=O)[O-])c1   2.673